Calculated enthalpies of homolysis of CS(=O)(=O)c1cccnc1Cc1ccccc1 (isolated molecules, 298.15 K, from a machine-learned potential, ±3 kJ/mol)

bond,radicals formed,enthalpy of homolysis (kJ/mol)
C-S,[CH3] + O=[S](=O)c1cccnc1Cc1ccccc1,304.7
C-S,C[S](=O)=O + [c]1cccnc1Cc1ccccc1,346.6
C-C,CS(=O)(=O)c1[c]nccc1 + [CH2]c1ccccc1,374.8
C-C,[CH2]c1ncccc1S(C)(=O)=O + [c]1ccccc1,392.3
C-H,[CH2]S(=O)(=O)c1cccnc1Cc1ccccc1 + [H],435.2
C-H,CS(=O)(=O)c1[c]ccnc1Cc1ccccc1 + [H],476.4
C-H,CS(=O)(=O)c1c[c]cnc1Cc1ccccc1 + [H],476.8
C-H,CS(=O)(=O)c1cc[c]nc1Cc1ccccc1 + [H],449.5
C-H,CS(=O)(=O)c1cccnc1[CH]c1ccccc1 + [H],352.2
C-H,CS(=O)(=O)c1cccnc1Cc1[c]cccc1 + [H],472.8
C-H,CS(=O)(=O)c1cccnc1Cc1c[c]ccc1 + [H],470.9
C-H,CS(=O)(=O)c1cccnc1Cc1cc[c]cc1 + [H],472.4